Deprotonation enthalpies, computed (gas phase, 298.15 K, machine-learned potential, ±1.9 kJ/mol)

**CC(=S)OCB(O)O**

ion formed: atom, deprotonation enthalpy (kJ/mol)
- CC(=S)OCB([O-])O: O, 1468

**CC(=S)OCC#N**

- CC(=S)O[CH-]C#N: C, 1491

**CC(=S)OCC(=O)O**

- CC(=S)OCC(=O)[O-]: O, 1401
- CC(=S)O[CH-]C(=O)O: C, 1488